# Proton affinity by substituent, computed (isolated molecules, 298.15 K, ±2 kJ/mol)

substituent: molecule | product | proton affinity (kJ/mol)
cyano: N#CCS(=O)(=O)NCc1ccccc1 | N#CCS(=O)(=[OH+])NCc1ccccc1 | 786.1
nitro: O=[N+]([O-])CS(=O)(=O)NCc1ccccc1 | O=[N+]([O-])CS(=O)(=[OH+])NCc1ccccc1 | 786.3
trifluoromethyl: O=S(=O)(CC(F)(F)F)NCc1ccccc1 | O=S(=[OH+])(CC(F)(F)F)NCc1ccccc1 | 797.8
fluoro: O=S(=O)(CF)NCc1ccccc1 | O=S(=[OH+])(CF)NCc1ccccc1 | 802.7
bromo: O=S(=O)(CBr)NCc1ccccc1 | O=S(=[OH+])(CBr)NCc1ccccc1 | 805.5
chloro: O=S(=O)(CCl)NCc1ccccc1 | O=S(=[OH+])(CCl)NCc1ccccc1 | 807.8
methylsulfonyl: CS(=O)(=O)CS(=O)(=O)NCc1ccccc1 | CS(=O)(=O)CS(=O)(=[OH+])NCc1ccccc1 | 812.3
mercapto: O=S(=O)(CS)NCc1ccccc1 | O=S(=[OH+])(CS)NCc1ccccc1 | 817.4
carboxy: O=C(O)CS(=O)(=O)NCc1ccccc1 | O=C(O)CS(=O)(=[OH+])NCc1ccccc1 | 820.4
hydroxy: O=S(=O)(CO)NCc1ccccc1 | O=S(=[OH+])(CO)NCc1ccccc1 | 822.2
ethynyl: C#CCS(=O)(=O)NCc1ccccc1 | C#CCS(=O)(=[OH+])NCc1ccccc1 | 826.2
methoxy: COCS(=O)(=O)NCc1ccccc1 | COCS(=O)(=[OH+])NCc1ccccc1 | 827.2
formyl: O=CCS(=O)(=O)NCc1ccccc1 | O=CCS(=O)(=[OH+])NCc1ccccc1 | 828.4
H: CS(=O)(=O)NCc1ccccc1 | CS(=O)(=[OH+])NCc1ccccc1 | 830.5
ethyl: CCCS(=O)(=O)NCc1ccccc1 | CCCS(=O)(=[OH+])NCc1ccccc1 | 831.5
vinyl: C=CCS(=O)(=O)NCc1ccccc1 | C=CCS(=O)(=[OH+])NCc1ccccc1 | 831.9
methyl: CCS(=O)(=O)NCc1ccccc1 | CCS(=O)(=[OH+])NCc1ccccc1 | 836.9
methoxycarbonyl: COC(=O)CS(=O)(=O)NCc1ccccc1 | COC(=O)CS(=O)(=[OH+])NCc1ccccc1 | 838.9
methylthio: CSCS(=O)(=O)NCc1ccccc1 | CSCS(=O)(=[OH+])NCc1ccccc1 | 839.7
acetoxy: CC(=O)OCS(=O)(=O)NCc1ccccc1 | CC(=O)OCS(=O)(=[OH+])NCc1ccccc1 | 839.9
isopropyl: CC(C)CS(=O)(=O)NCc1ccccc1 | CC(C)CS(=O)(=[OH+])NCc1ccccc1 | 842.8
amino: NCS(=O)(=O)NCc1ccccc1 | NCS(=O)(=[OH+])NCc1ccccc1 | 843.3
phenyl: O=S(=O)(Cc1ccccc1)NCc1ccccc1 | O=S(=[OH+])(Cc1ccccc1)NCc1ccccc1 | 845.4
tert-butyl: CC(C)(C)CS(=O)(=O)NCc1ccccc1 | CC(C)(C)CS(=O)(=[OH+])NCc1ccccc1 | 846.0
acetyl: CC(=O)CS(=O)(=O)NCc1ccccc1 | CC(=O)CS(=O)(=[OH+])NCc1ccccc1 | 848.9
cyclopropyl: O=S(=O)(CC1CC1)NCc1ccccc1 | O=S(=[OH+])(CC1CC1)NCc1ccccc1 | 850.9
hydroxymethyl: O=S(=O)(CCO)NCc1ccccc1 | O=S(=[OH+])(CCO)NCc1ccccc1 | 858.3